Geometry and vibrations of C#Cc1snnc1C(=O)N[C@]1(C(C)=O)CCSc2nn[nH]c21, C12H10N6O2S2 (calculated, isolated molecules, Å, at the energy minimum)

Harmonic vibrations (cm^-1): 22, 28, 48, 62, 79, 94, 122, 126, 138, 154, 177, 191, 200, 220, 238, 274, 299, 331, 338, 380, 400, 410, 425, 449, 462, 475, 537, 541, 565, 571, 576, 600, 642, 655, 663, 664, 666, 673, 696, 732, 771, 795, 801, 858, 876, 931, 963, 983, 990, 1002, 1019, 1048, 1097, 1103, 1126, 1170, 1180, 1197, 1221, 1241, 1254, 1274, 1280, 1308, 1328, 1341, 1373, 1383, 1398, 1463, 1469, 1471, 1477, 1485, 1513, 1570, 1593, 1730, 1789, 2173, 3044, 3049, 3056, 3095, 3120, 3123, 3165, 3458, 3585, 3588
Zero-point energy: 582 kJ/mol
Entropy at 298.15 K (vibrations below 60 cm^-1 counted as 60): 607.1 J/(mol K)
Rotational constants (GHz): 0.454, 0.150, 0.141

32
C12H10N6O2S2
C 0.308 -2.247 -1.019
H -1.008 -3.698 -1.915
O 0.190 1.667 0.724
S -0.947 4.525 -2.665
H -1.825 -2.207 -1.429
C -0.184 5.205 0.989
C -0.538 3.795 -1.186
C -0.125 1.389 -0.425
C -1.287 -2.380 1.393
H 0.687 -1.946 -1.997
H 3.431 -1.489 1.339
H 1.914 -2.413 1.570
N -0.726 2.082 -2.709
C 1.793 -0.736 0.217
C -0.463 2.437 -1.421
N -0.997 3.067 -3.488
N -1.469 -1.056 3.091
H 2.099 -0.835 2.311
N -0.217 0.128 -0.898
H 1.016 -2.968 -0.608
C -0.339 4.527 0.004
O 2.461 -0.058 -0.523
S -1.550 -3.765 0.372
C 0.297 -0.990 -0.125
H -0.374 0.475 2.262
C 2.351 -1.425 1.429
C -1.051 -2.923 -1.152
H -0.039 5.775 1.873
H -0.336 0.030 -1.894
C -0.543 -1.267 1.081
N -0.695 -0.478 2.171
N -1.835 -2.223 2.627